Computed deprotonation enthalpies (gas phase, 298.15 K, ±2 kJ/mol)

CC(=O)CN(C)C(=O)CCO:

| ion formed | atom | deprotonation enthalpy (kJ/mol) |
| --- | --- | --- |
| CC(=O)[CH-]N(C)C(=O)CCO | C | 1453 |
| [CH2-]C(=O)CN(C)C(=O)CCO | C | 1495 |
| CC(=O)CN(C)C(=O)CC[O-] | O | 1507 |
| CC(=O)CN(C)C(=O)[CH-]CO | C | 1508 |

CC(N)CCCN:

| ion formed | atom | deprotonation enthalpy (kJ/mol) |
| --- | --- | --- |
| CC(N)CCC[NH-] | N | 1629 |
| CC([NH-])CCCN | N | 1637 |

CS(=O)(=O)CNC(=O)CO:

| ion formed | atom | deprotonation enthalpy (kJ/mol) |
| --- | --- | --- |
| CS(=O)(=O)C[N-]C(=O)CO | N | 1396 |
| [CH2-]S(=O)(=O)CNC(=O)CO | C | 1485 |
| CS(=O)(=O)[CH-]NC(=O)CO | C | 1488 |
| CS(=O)(=O)CNC(=O)[CH-]O | C | 1493 |